## Isomers (computed, gas phase, 298.15 K)

### C13H24F3NO3S2Si (±1.4 kJ/mol)

isomer,enthalpy above the lowest of these (kJ/mol)
C[C@H](F)[C@@H]1C[C@@H]2[C@H](S[C@H]1C)[C@](F)(S(N)(=O)=O)O[C@]2(F)[Si](C)(C)C,18.1
C[C@H]1S[C@H]2[C@@H](C[C@@H]1[C@H](C)F)[C@@](F)([Si](C)(C)C)O[C@]2(F)S(N)(=O)=O,0.0
C[C@H]1S[C@H]2[C@H](C[C@H]1[C@H](C)F)[C@@](F)([Si](C)(C)C)O[C@@]2(F)S(N)(=O)=O,4.6
C[C@H](F)[C@@H]1C[C@@H]2[C@@H](S[C@H]1C)[C@@](F)(S(N)(=O)=O)O[C@@]2(F)[Si](C)(C)C,3.2

### C8H12O3 (±0.9 kJ/mol)

isomer,enthalpy above the lowest of these (kJ/mol)
COC(=O)[C@H]1CC[C@@H]1C(C)=O,0.0
COC(=O)[C@H]1CC[C@H]1C(C)=O,4.8

### C9H13BO4 (±3 kJ/mol)

isomer,enthalpy above the lowest of these (kJ/mol)
COc1ccc([C@H](O)CB(O)O)cc1,115.0
OB(O)COCOCc1ccccc1,158.9
COc1ccc(B(O)O)c(CCO)c1,112.8
OB(O)C[C@H](O)[C@H](O)c1ccccc1,71.8
OCCc1cccc(COB(O)O)c1,0.0
OB(O)[C@H](O)[C@@H](O)Cc1ccccc1,84.5

### C9H18O2 (±2 kJ/mol)

isomer,enthalpy above the lowest of these (kJ/mol)
CCOC1(CCO)CCCC1,49.3
OCC[C@H]1CCC[C@@H]1CCO,37.9
CCO[C@H]1CCCC[C@@H]1OC,71.4
OCC[C@H](O)C1CCCCC1,0.0
OCCC1(CO)CCCCC1,11.1
CCO[C@H]1C[C@@H](CC)[C@@H](O)C1,33.5
CCO[C@H]1CCCCCCO1,63.5

### C9H19NO3Si (±3 kJ/mol)

isomer,enthalpy above the lowest of these (kJ/mol)
CN(C[Si](C)(C)C)C(=O)CCC(=O)O,46.9
COC(=O)C/N=C(\C[Si](C)(C)C)OC,152.0
CC(=O)N[C@H](O)CC(=O)C[Si](C)(C)C,45.5
COC(=O)C/C(=N\C[Si](C)(C)C)OC,169.4
CC(=O)OCN(C)C(=O)C[Si](C)(C)C,59.0
C[C@H](CC(N)=O)OC(=O)C[Si](C)(C)C,0.0
CC(=O)N[C@H](C[Si](C)(C)C)OC(C)=O,19.5
CO[C@H]1CC[C@@H]([Si](C)(C)C[N+](=O)[O-])C1,425.0

### C10H15BrN4SSi (±1.1 kJ/mol)

isomer,enthalpy above the lowest of these (kJ/mol)
C[Si](C)(C)[C@H]1Cc2c(nnn2C#N)[C@H](Br)CS1,5.3
C[Si](C)(C)[C@H]1Cc2c(nnn2C#N)[C@@H](Br)CS1,0.0

### C7H8N2O2 (±0.9 kJ/mol)

isomer,enthalpy above the lowest of these (kJ/mol)
C=C(C#N)CO/C=C/C(N)=O,0.0
C=C(C#N)CO/C=C\C(N)=O,5.7

### C2H2N2O (±1 kJ/mol)

isomer,enthalpy above the lowest of these (kJ/mol)
N#C/C=N/O,37.5
[N-]=[N+]=CC=O,0.0